Bond dissociation enthalpies of CS(=O)(=O)OCc1ccc(F)cc1, computed (gas phase, 298.15 K, machine-learned potential, ±0.6 kcal/mol)

bond	radicals formed	bond dissociation enthalpy (kcal/mol)
C-S	methyl radical, [CH3] + O=[S](=O)OCc1ccc(F)cc1	78.9
O-S	C[S](=O)=O + [O]Cc1ccc(F)cc1	82.4
C-O	CS([O])(=O)=O + [CH2]c1ccc(F)cc1	76.2
C-C	[CH2]OS(C)(=O)=O + Fc1cc[c]cc1	104.6
C-F	CS(=O)(=O)OCc1cc[c]cc1 + fluorine atom, [F]	126.5
C-H	[CH2]S(=O)(=O)OCc1ccc(F)cc1 + hydrogen atom, [H]	104.6
C-H	CS(=O)(=O)O[CH]c1ccc(F)cc1 + hydrogen atom, [H]	88.4
C-H	CS(=O)(=O)OCc1[c]cc(F)cc1 + hydrogen atom, [H]	114.3
C-H	CS(=O)(=O)OCc1c[c]c(F)cc1 + hydrogen atom, [H]	115.6